**Calculated geometry (gas phase, Å, at the energy minimum)**

c1cncc(S[C@H]2C[C@H]3CCC[C@@H]3S2)c1, C12H15NS2:

30
C12H15NS2
H 1.824 1.523 1.522
C -2.316 -1.879 0.204
C -1.041 -2.416 0.373
C 1.490 -0.481 0.860
H -0.439 0.868 -0.368
H -0.934 3.254 -0.105
H 1.812 3.877 -0.359
H 0.181 3.360 1.257
C -2.872 -1.889 -1.068
H -3.858 -1.485 -1.248
H 3.082 1.874 -0.550
C 1.199 3.031 -0.662
C 1.445 1.013 0.630
C -2.142 -2.442 -2.113
C -0.400 -2.957 -0.742
H 0.963 -0.741 2.959
C -0.008 2.859 0.308
H -2.552 -2.465 -3.115
H -2.845 -1.467 1.050
H 0.858 3.231 -1.676
S -0.248 -2.433 1.949
C 0.474 -0.761 1.986
H 0.584 -3.396 -0.629
S -0.773 0.600 1.982
H 2.468 -0.862 1.149
H 1.814 1.095 -1.491
C 2.009 1.702 -0.605
C -0.030 1.357 0.522
H 1.181 -0.995 -0.052
N -0.926 -2.976 -1.968

Rotational constants (GHz): 0.740, 0.363, 0.318

c1cncc(SC[C@H]2NC[C@H]2CS[C@H]2CC[C@@H]3CSCC[C@H]32)c1, C18H26N2S3:

49
C18H26N2S3
H -0.650 2.382 0.987
H 0.631 -2.009 -3.805
C -0.062 -1.857 -1.763
N -2.133 1.089 -2.176
C -3.710 2.862 -2.485
H 0.138 1.717 4.626
H -2.669 1.785 -4.034
H 3.066 -2.889 -2.792
N -0.546 3.015 3.069
C 2.174 -2.691 -0.842
C 2.520 -3.505 -2.073
H 2.816 -0.958 1.690
C -3.165 2.137 -0.266
C 0.505 2.167 3.702
C -2.828 1.904 -2.970
H 4.091 -1.714 -0.883
H -0.844 -2.917 -3.484
H -2.123 0.320 1.726
C 1.290 -1.491 -1.176
H 3.142 -4.366 -1.827
H 1.447 2.671 3.908
H 1.632 -3.331 -0.141
C 0.493 1.206 2.496
C -2.101 1.318 2.160
C 3.366 -2.043 -0.136
H -0.410 -0.516 3.427
H -0.152 3.866 2.693
C -3.875 2.987 -1.116
H 1.082 0.387 -0.101
H -4.541 3.733 -0.703
H -2.348 1.239 3.219
C 2.782 -0.819 0.611
H 1.340 1.422 1.844
H -4.249 3.503 -3.168
S 1.036 -4.176 -2.863
H 3.879 -2.732 0.533
H -0.623 -2.475 -1.057
C -0.749 1.993 2.001
S -3.435 2.314 1.463
H -0.649 -0.958 -1.966
S 0.087 -1.288 1.281
C 0.416 -0.280 2.753
H 3.355 0.083 0.389
H 1.832 -0.898 -1.928
C 0.119 -2.629 -3.065
H -1.731 0.512 -0.252
H 1.331 -0.622 3.240
C -2.307 1.203 -0.855
C 1.330 -0.653 0.109

Rotational constants (GHz): 0.276, 0.139, 0.101

c1cncc(SC[C@H]2NC[C@H]2CS[C@@H]2CC[C@H]3CSCC[C@@H]32)c1, C18H26N2S3:

49
C18H26N2S3
S 2.715 3.018 1.066
C -1.621 1.990 0.628
C -1.750 -2.786 -2.739
C 2.054 -1.895 2.387
H 3.446 -0.407 0.556
C 3.213 1.731 2.236
H -1.264 1.468 1.505
H 2.014 0.249 -1.349
H -3.016 -0.403 -1.973
C -1.524 3.790 -0.941
C -0.498 -1.408 -0.888
H 0.887 1.034 -0.241
H -1.097 4.721 -1.291
H 3.144 2.185 3.225
S -0.163 -1.344 0.899
H 4.260 1.469 2.059
H -1.196 -3.588 -3.224
C 2.393 -0.143 0.738
H -1.668 -1.875 -3.341
C -2.643 1.439 -0.141
C -1.058 3.193 0.224
H 3.825 1.788 -0.660
C -3.547 -0.968 -1.206
H 0.457 -1.594 -1.384
H 2.733 -2.745 2.358
C 2.335 0.503 2.121
H -3.857 -2.785 -2.982
N -3.138 -3.136 -2.361
H 1.941 -2.223 0.211
H 3.803 -0.768 3.040
C 1.653 -1.474 0.949
H 1.174 -2.211 2.946
C 1.935 0.766 -0.388
H 1.297 0.793 2.312
H 2.397 -0.510 4.065
C -3.056 2.136 -1.281
S -3.397 -0.071 0.370
H -4.599 -1.016 -1.488
H -3.868 1.753 -1.887
H -1.142 -3.443 -0.768
H 2.431 2.697 -1.240
N -2.506 3.278 -1.690
C -1.458 -2.520 -1.250
C 2.781 2.033 -0.450
C -2.997 -2.380 -1.092
H -0.855 -0.435 -1.228
C 2.715 -0.660 3.035
H -3.436 -2.884 -0.231
H -0.248 3.637 0.784

Rotational constants (GHz): 0.278, 0.163, 0.121

c1cncc(SC[C@H]2NC[C@H]2CS[C@@H]2CC[C@@H]3CSCC[C@H]32)c1, C18H26N2S3:

49
C18H26N2S3
C 2.128 1.846 0.532
H 1.294 -2.322 -3.087
N 2.721 0.926 -0.228
H 0.495 3.708 -1.762
H -2.585 3.924 1.605
H -3.848 1.894 1.904
H 0.295 -0.547 2.292
H 3.026 0.265 -2.153
H -0.784 3.219 2.936
C 1.131 2.942 -1.343
H -0.313 1.921 1.828
S 1.915 -4.379 -2.019
H -0.321 -2.164 2.603
C -2.057 3.048 1.209
H -3.458 1.526 -1.010
C 1.315 2.865 0.032
H 1.643 2.023 -3.223
C -0.623 -1.515 0.544
C 2.532 1.017 -1.549
C 1.760 2.003 -2.149
N -2.073 3.023 -0.268
C -3.030 1.835 1.188
C -0.325 -2.741 -1.723
H 1.991 -2.730 2.319
H -3.178 -0.303 1.200
H -2.089 3.935 -0.706
H 0.947 -1.249 -0.880
H 2.297 1.774 1.600
C -2.397 0.454 1.291
C 1.246 -3.003 0.270
S -1.151 0.128 0.010
S 0.555 4.016 1.142
C 0.742 -3.188 -2.716
H -0.911 -3.604 -1.400
H -4.239 2.949 -0.260
H 3.091 -4.117 0.001
H 3.026 -2.576 -0.861
C 1.556 -2.156 1.501
H 0.677 -3.891 0.568
C 0.191 -1.544 1.866
C 2.437 -3.445 -0.555
H -1.930 0.334 2.271
C 0.323 -2.080 -0.522
H 0.300 -3.693 -3.573
C -0.705 2.934 1.887
H 2.259 -1.369 1.222
H -1.509 -2.150 0.624
H -1.003 -2.039 -2.215
C -3.363 2.295 -0.244

Rotational constants (GHz): 0.351, 0.143, 0.125